**Computed geometry of CP(C)/C=C\C(=O)O, C5H9O2P (isolated molecules, Å, at the energy minimum)**

Rotational constants (GHz): 3.897, 0.967, 0.847

17
CP(C)/C=C\C(=O)O
H 0.699 -0.367 3.280
C 0.009 -0.316 -2.337
P 0.638 -0.540 0.864
H -2.093 -0.568 -1.830
H -0.618 -1.409 2.757
H -0.799 0.356 2.669
H 0.387 -0.280 -4.163
H -1.814 -0.739 0.528
C -0.924 -0.560 -0.069
H 0.324 1.899 0.922
C -0.101 -0.473 2.548
H 1.545 1.402 -0.277
O 1.169 -0.163 -2.038
C -1.107 -0.477 -1.396
C 1.150 1.219 0.718
H 1.941 1.394 1.447
O -0.405 -0.377 -3.621